## Calculated effects of one substituent (isolated molecules, 298.15 K, machine-learned potential, ±0.02 eV)

### Bond dissociation enthalpy

| substituent | molecule | product | bond dissociation enthalpy (eV) |
| --- | --- | --- | --- |
| H | N#CCNC(N)=O | N#CCNC([NH])=O + [H] | 4.728 |
| allyl | C=CCNC(=O)NCC#N | C=CC[N]C(=O)NCC#N + [H] | 4.509 |
| isopropyl | CC(C)NC(=O)NCC#N | CC(C)[N]C(=O)NCC#N + [H] | 4.478 |
| aminomethyl | N#CCNC(=O)NCN | N#CCNC(=O)[N]CN + [H] | 4.528 |
| cyanomethyl | N#CCNC(=O)NCC#N | N#CC[N]C(=O)NCC#N + [H] | 4.509 |
| methyl | CNC(=O)NCC#N | C[N]C(=O)NCC#N + [H] | 4.446 |
| 4-fluorophenyl | N#CCNC(=O)Nc1ccc(F)cc1 | N#CCNC(=O)[N]c1ccc(F)cc1 + [H] | 3.926 |
| carboxymethyl | N#CCNC(=O)NCC(=O)O | N#CCNC(=O)[N]CC(=O)O + [H] | 4.582 |
| acetoxy | CC(=O)ONC(=O)NCC#N | CC(=O)O[N]C(=O)NCC#N + [H] | 4.052 |
| methoxycarbonyl | COC(=O)NC(=O)NCC#N | COC(=O)[N]C(=O)NCC#N + [H] | 5.098 |

| substituent | molecule | product | bond dissociation enthalpy (eV) |
| --- | --- | --- | --- |
| amino | CCC(=O)Nc1cccc(N)c1 | CCC(=O)Nc1[c]c(N)ccc1 + [H] | 4.932 |
| cyano | CCC(=O)Nc1cccc(C#N)c1 | CCC(=O)Nc1[c]c(C#N)ccc1 + [H] | 4.977 |
| bromo | CCC(=O)Nc1cccc(Br)c1 | CCC(=O)Nc1[c]c(Br)ccc1 + [H] | 4.955 |
| hydroxy | CCC(=O)Nc1cccc(O)c1 | CCC(=O)Nc1[c]c(O)ccc1 + [H] | 4.928 |
| isopropyl | CCC(=O)Nc1cccc(C(C)C)c1 | CCC(=O)Nc1[c]c(C(C)C)ccc1 + [H] | 4.886 |
| H | CCC(=O)Nc1ccccc1 | CCC(=O)Nc1[c]cccc1 + [H] | 4.896 |
| nitro | CCC(=O)Nc1cccc([N+](=O)[O-])c1 | CCC(=O)Nc1[c]c([N+](=O)[O-])ccc1 + [H] | 5.024 |
| formyl | CCC(=O)Nc1cccc(C=O)c1 | CCC(=O)Nc1[c]c(C=O)ccc1 + [H] | 4.952 |
| aminomethyl | CCC(=O)Nc1cccc(CN)c1 | CCC(=O)Nc1[c]c(CN)ccc1 + [H] | 4.890 |
| trifluoromethyl | CCC(=O)Nc1cccc(C(F)(F)F)c1 | CCC(=O)Nc1[c]c(C(F)(F)F)ccc1 + [H] | 4.962 |
| vinyl | C=Cc1cccc(NC(=O)CC)c1 | C=Cc1[c]c(NC(=O)CC)ccc1 + [H] | 4.878 |
| methylthio | CCC(=O)Nc1cccc(SC)c1 | CCC(=O)Nc1[c]c(SC)ccc1 + [H] | 4.858 |
| cyclopropyl | CCC(=O)Nc1cccc(C2CC2)c1 | CCC(=O)Nc1[c]c(C2CC2)ccc1 + [H] | 4.858 |
| mercapto | CCC(=O)Nc1cccc(S)c1 | CCC(=O)Nc1[c]c(S)ccc1 + [H] | 4.903 |
| ethynyl | C#Cc1cccc(NC(=O)CC)c1 | C#Cc1[c]c(NC(=O)CC)ccc1 + [H] | 4.955 |
| acetyl | CCC(=O)Nc1cccc(C(C)=O)c1 | CCC(=O)Nc1[c]c(C(C)=O)ccc1 + [H] | 4.870 |
| methylsulfonyl | CCC(=O)Nc1cccc(S(C)(=O)=O)c1 | CCC(=O)Nc1[c]c(S(C)(=O)=O)ccc1 + [H] | 4.955 |
| hydroxymethyl | CCC(=O)Nc1cccc(CO)c1 | CCC(=O)Nc1[c]c(CO)ccc1 + [H] | 4.918 |
| methoxy | CCC(=O)Nc1cccc(OC)c1 | CCC(=O)Nc1[c]c(OC)ccc1 + [H] | 4.885 |
| methyl | CCC(=O)Nc1cccc(C)c1 | CCC(=O)Nc1[c]c(C)ccc1 + [H] | 4.900 |
| ethyl | CCC(=O)Nc1cccc(CC)c1 | CCC(=O)Nc1[c]c(CC)ccc1 + [H] | 4.899 |
| benzyl | CCC(=O)Nc1cccc(Cc2ccccc2)c1 | CCC(=O)Nc1[c]c(Cc2ccccc2)ccc1 + [H] | 4.902 |
| chloro | CCC(=O)Nc1cccc(Cl)c1 | CCC(=O)Nc1[c]c(Cl)ccc1 + [H] | 4.978 |
| fluoro | CCC(=O)Nc1cccc(F)c1 | CCC(=O)Nc1[c]c(F)ccc1 + [H] | 5.031 |
| phenyl | CCC(=O)Nc1cccc(-c2ccccc2)c1 | CCC(=O)Nc1[c]c(-c2ccccc2)ccc1 + [H] | 4.883 |
| tert-butyl | CCC(=O)Nc1cccc(C(C)(C)C)c1 | CCC(=O)Nc1[c]c(C(C)(C)C)ccc1 + [H] | 4.842 |
| acetoxy | CCC(=O)Nc1cccc(OC(C)=O)c1 | CCC(=O)Nc1[c]c(OC(C)=O)ccc1 + [H] | 4.911 |
| methoxycarbonyl | CCC(=O)Nc1cccc(C(=O)OC)c1 | CCC(=O)Nc1[c]c(C(=O)OC)ccc1 + [H] | 4.957 |
| carboxy | CCC(=O)Nc1cccc(C(=O)O)c1 | CCC(=O)Nc1[c]c(C(=O)O)ccc1 + [H] | 4.962 |
| carbamoyl | CCC(=O)Nc1cccc(C(N)=O)c1 | CCC(=O)Nc1[c]c(C(N)=O)ccc1 + [H] | 4.780 |
| dimethylamino | CCC(=O)Nc1cccc(N(C)C)c1 | CCC(=O)Nc1[c]c(N(C)C)ccc1 + [H] | 4.826 |
| acetamido | CCC(=O)Nc1cccc(NC(C)=O)c1 | CCC(=O)Nc1[c]c(NC(C)=O)ccc1 + [H] | 4.912 |

### Proton affinity

| substituent | molecule | product | proton affinity (eV) |
| --- | --- | --- | --- |
| 2-thienyl | CC(=O)CCSCc1cccs1 | CC(=O)CC[SH+]Cc1cccs1 | 9.042 |
| aminomethyl | CC(=O)CCSCCN | CC(=O)CC[SH+]CCN | 9.015 |
| dihydroxyboryl | CC(=O)CCSCB(O)O | CC(=O)CC[SH+]CB(O)O | 9.073 |
| hydroxymethyl | CC(=O)CCSCCO | CC(=O)CC[SH+]CCO | 8.876 |
| H | CSCCC(C)=O | C[SH+]CCC(C)=O | 9.013 |
| mercapto | CC(=O)CCSCS | CC(=O)CC[SH+]CS | 8.895 |
| propargyl | C#CCCSCCC(C)=O | C#CCC[SH+]CCC(C)=O | 8.871 |